# Geometry, calculated (isolated molecules, Å, at the energy minimum)

## C1C[C@]23CC[C@H]2NCO[C@@H]3CN1, C9H16N2O

28
C1C[C@]23CC[C@H]2NCO[C@@H]3CN1 C9H16N2O
H 1.880 -2.179 -1.132
H -2.233 1.309 2.160
O 0.216 -1.961 0.937
C 1.519 -1.169 -0.940
H -0.482 -1.906 -0.951
H 2.339 -0.449 -2.652
H -2.784 0.220 -0.546
H 0.478 1.643 1.114
N -0.020 -0.013 2.311
H 0.832 -1.819 2.840
C 0.767 -1.162 1.978
H -0.898 -0.324 2.705
H 2.213 -0.692 -0.234
H -0.719 1.957 -1.209
H 1.772 -0.829 1.710
H -1.014 0.535 -2.204
C -0.280 0.859 1.165
C -0.569 0.077 -0.159
C -0.382 0.938 -1.409
H -2.322 -0.822 0.817
H -1.929 2.228 0.679
H 1.114 1.529 -2.835
N 1.441 -0.426 -2.188
C 0.131 -1.271 -0.308
C -1.761 1.278 1.179
C -2.062 0.074 0.255
H 1.705 1.425 -1.170
C 1.048 0.949 -1.915

Rotational constants (GHz): 1.418, 0.997, 0.728

## C1C[C@]23CC[C@@H]2NCO[C@@H]3CN1, C9H16N2O

28
C1C[C@]23CC[C@@H]2NCO[C@@H]3CN1 C9H16N2O
H -1.879 1.333 0.082
H -1.835 -1.250 1.382
H 1.047 -0.416 1.919
H 1.370 1.937 1.173
H 0.313 -1.632 0.864
C -0.775 1.539 1.855
H -0.395 0.990 2.714
H -1.364 2.387 2.197
O -1.048 -1.129 -1.234
C -1.384 0.639 0.772
C 0.010 0.410 0.195
C 0.840 -0.678 0.881
C -2.304 -0.952 -0.573
C 2.148 -0.861 0.122
H 0.093 2.623 0.141
H 2.701 -1.561 -1.713
C -0.187 0.019 -1.262
C 0.358 1.797 0.801
H 2.772 -1.603 0.618
N 1.848 -1.334 -1.222
H 2.701 0.094 0.118
H 0.845 -0.774 -2.961
C 1.089 -0.356 -1.985
H -2.888 -0.204 -1.118
N -2.249 -0.517 0.816
H -2.792 -1.920 -0.638
H -0.681 0.836 -1.805
H 1.645 0.583 -2.139

Rotational constants (GHz): 1.411, 0.998, 0.740

## C1C[C@H]2CNCC[C@]23CCNC[C@H]3CN1, C12H23N3

38
C1C[C@H]2CNCC[C@]23CCNC[C@H]3CN1 C12H23N3
H -2.396 -0.190 3.088
C -1.662 -0.393 2.307
H -0.007 -1.708 -1.771
H 1.594 0.384 2.272
N 2.409 -1.931 -0.772
H 2.569 -0.096 -1.837
C 0.767 -0.935 0.790
H -2.253 1.237 1.098
H 1.073 -1.187 2.867
H -1.537 -1.484 2.267
H 0.069 3.276 -1.165
H 1.606 1.467 -0.409
C 0.788 -0.353 2.209
H -1.790 0.312 -2.389
C 0.525 1.375 -0.277
H -3.142 0.665 -1.318
C -1.455 -0.196 -0.294
H -2.098 2.681 -1.842
H 0.192 -0.135 -2.518
N -1.622 2.073 -1.191
H 3.379 -2.192 -0.889
C 2.240 -1.249 0.497
H -3.227 -0.207 0.866
H -1.695 -1.238 -0.537
C -0.179 2.226 -1.326
H -0.376 0.431 3.658
C -2.053 0.693 -1.394
C 0.515 -0.752 -1.683
H 2.810 -0.307 0.530
H 0.275 1.767 0.710
C -2.202 0.153 1.000
H 0.179 1.961 -2.332
N -0.430 0.299 2.659
C 0.101 -0.101 -0.336
H 2.624 -1.887 1.295
H 2.169 -1.523 -2.801
H 0.245 -1.897 0.809
C 1.996 -1.037 -1.841

Rotational constants (GHz): 0.782, 0.637, 0.440